## Bonds broken and formed (computed, isolated molecules, 298.15 K, bond dissociation enthalpies in kJ/mol, from a machine-learned potential, ±2 kJ/mol)

C=CCC(N)CC(F)(F)F + C → C=CCC(C)CC(F)(F)F + N
Broken: C-N in C=CCC(N)CC(F)(F)F 362, C-H in C 438
Formed: C-C in C=CCC(C)CC(F)(F)F 370, N-H in N 449
ΔH = 800 - 819 = -19 kJ/mol

C=CCC(N)C[N+](=O)[O-] + [H][H] → CC(N)C[N+](=O)[O-] + C=C
Broken: C-C in C=CCC(N)C[N+](=O)[O-] 426, H-H in [H][H] 435
Formed: C-H in CC(N)C[N+](=O)[O-] 429, C-H in C=C 462
ΔH = 861 - 891 = -30 kJ/mol

CC(=O)CC(N)CBr + O → CC(=O)CC(N)O + CBr
Broken: C-C in CC(=O)CC(N)CBr 349, O-H in O 496
Formed: C-O in CC(=O)CC(N)O 399, C-H in CBr 421
ΔH = 845 - 820 = 25 kJ/mol

CC(=O)CC(N)CC#N + [H][H] → C#N + CC(=O)CC(C)N
Broken: C-C in CC(=O)CC(N)CC#N 511, H-H in [H][H] 435
Formed: C-H in C#N 528, C-H in CC(=O)CC(C)N 428
ΔH = 946 - 956 = -10 kJ/mol